Computed geometry (gas phase, Å, at the energy minimum)

**CCCN=C=O, C4H7NO**

13
CCCN=C=O C4H7NO
H -0.1731 2.5897 -0.5709
C -0.1530 -0.6492 0.6830
H -0.8676 -1.2362 1.2594
H 0.7619 -0.5537 1.2701
N 0.1487 -1.3522 -0.5501
H 0.5198 1.1583 -1.3320
H 1.1754 1.7509 0.1927
C 0.2564 1.6088 -0.3768
H -1.6431 0.6074 -0.1870
H -0.9871 1.1884 1.3340
O 1.0619 -3.4203 -1.2603
C 0.6203 -2.4176 -0.8445
C -0.7205 0.7256 0.3824

Rotational constants (GHz): 11.551, 1.611, 1.482

**NCC(=O)[C@H](O)c1ccncc1, C8H10N2O2**

22
NCC(=O)[C@H](O)c1ccncc1 C8H10N2O2
C -0.1882 -2.8974 0.0939
C 0.2806 1.6249 0.2690
N -0.9168 -3.1038 -1.0048
C 1.2161 0.5963 -0.3781
O 1.7227 1.1173 -1.5712
H -0.2890 -0.1628 -2.5320
C -0.9356 -2.1186 -1.9070
H 1.3732 2.0184 -1.6318
C -0.2553 -0.9162 -1.7590
H -1.5241 -2.3026 -2.7964
O 0.1115 2.6875 -0.2873
N -1.1384 2.3554 2.1991
H 0.4071 0.9555 2.2783
C 0.4929 -0.7110 -0.6061
H -1.9004 2.6197 1.5890
H 2.0304 0.4183 0.3355
H -1.0175 0.4199 1.4357
H 1.1105 -1.6337 1.2438
C 0.5277 -1.7312 0.3372
C -0.3760 1.2890 1.5923
H -0.5623 3.1822 2.2877
H -0.1694 -3.7069 0.8122

Rotational constants (GHz): 1.548, 0.623, 0.522

**C#Cn1nnc(/C(=C(/Cl)c2cc(Cl)sn2)P(C)C)n1, C10H8Cl2N5PS**

27
C#Cn1nnc(/C(=C(/Cl)c2cc(Cl)sn2)P(C)C)n1 C10H8Cl2N5PS
C -0.4192 0.6082 -0.6523
H -2.8942 2.3564 -0.6475
N 0.1786 0.6267 1.7659
P -0.5322 2.3584 -1.2092
C -1.2939 -2.8605 -1.8160
N -0.9784 -2.1361 0.3784
H 1.7519 2.7329 -0.4661
N 1.5906 -0.3928 0.3692
H 5.0358 -2.0354 2.7485
C 0.7776 3.1283 -0.1800
H -1.4374 -2.7546 -2.8778
S -1.0059 -3.7662 0.5201
N 1.1462 0.1713 2.4956
C -1.2345 -4.0499 -1.1481
H 0.6247 2.9871 0.8889
Cl -1.3648 -5.6179 -1.8029
C -1.1071 -0.3687 -1.2678
H 0.7737 4.1951 -0.4028
H -1.9091 2.6030 0.8145
C 3.1293 -1.0389 2.0524
N 1.9849 -0.4407 1.6463
C 0.4505 0.2650 0.4785
Cl -2.1116 0.0065 -2.6307
C -2.0158 2.8540 -0.2402
C -1.1296 -1.7936 -0.8918
C 4.1409 -1.5676 2.4221
H -2.1511 3.9302 -0.3472

Rotational constants (GHz): 0.327, 0.207, 0.139